# Calculated conformers (isolated molecules, atoms numbered as in the SMILES, hydrogens last, ±0.4 kJ/mol)

## N=C(CCCl)OCF

{"conformer": "1", "shape": "N1-C2-C3-C4 4°; C2-C3-C4-Cl5 -70°; N1-C2-O6-C7 -3°; C2-O6-C7-F8 -82°", "delta_e_kj_per_mol": 0.00}
{"conformer": "2", "shape": "N1-C2-C3-C4 -124°; C2-C3-C4-Cl5 63°; N1-C2-O6-C7 2°; C2-O6-C7-F8 179°", "delta_e_kj_per_mol": 1.44}
{"conformer": "3", "shape": "N1-C2-C3-C4 120°; C2-C3-C4-Cl5 179°; N1-C2-O6-C7 1°; C2-O6-C7-F8 179°", "delta_e_kj_per_mol": 4.11}
{"conformer": "4", "shape": "N1-C2-C3-C4 59°; C2-C3-C4-Cl5 -74°; N1-C2-O6-C7 -4°; C2-O6-C7-F8 -83°", "delta_e_kj_per_mol": 5.02}
{"conformer": "5", "shape": "N1-C2-C3-C4 -3°; C2-C3-C4-Cl5 -180°; N1-C2-O6-C7 169°; C2-O6-C7-F8 -72°", "delta_e_kj_per_mol": 11.13}

## N=C(CCCl)OCc1ccc(C(F)(F)F)cc1

{"conformer": "1", "shape": "N1-C2-C3-C4 115°; C2-C3-C4-Cl5 -63°; N1-C2-O6-C7 -7°; C2-O6-C7-C8 -84°; O6-C7-C8-C9 -79°", "delta_e_kj_per_mol": 0.00}
{"conformer": "2", "shape": "N1-C2-C3-C4 128°; C2-C3-C4-Cl5 -62°; N1-C2-O6-C7 -3°; C2-O6-C7-C8 -174°; O6-C7-C8-C9 -91°", "delta_e_kj_per_mol": 1.29}
{"conformer": "3", "shape": "N1-C2-C3-C4 117°; C2-C3-C4-Cl5 -179°; N1-C2-O6-C7 -4°; C2-O6-C7-C8 -82°; O6-C7-C8-C9 -73°", "delta_e_kj_per_mol": 1.95}
{"conformer": "4", "shape": "N1-C2-C3-C4 -122°; C2-C3-C4-Cl5 177°; N1-C2-O6-C7 -2°; C2-O6-C7-C8 -83°; O6-C7-C8-C9 107°", "delta_e_kj_per_mol": 2.94}
{"conformer": "5", "shape": "N1-C2-C3-C4 119°; C2-C3-C4-Cl5 -179°; N1-C2-O6-C7 0°; C2-O6-C7-C8 180°; O6-C7-C8-C9 -24°", "delta_e_kj_per_mol": 4.17}

## N=C(CCF)OCB(O)O

{"conformer": "1", "shape": "N1-C2-C3-C4 116°; C2-C3-C4-F5 -179°; N1-C2-O6-C7 9°; C2-O6-C7-B8 -75°; O6-C7-B8-O9 -125°; hydrogen bond O10-H···N1 1.87 Å", "delta_e_kj_per_mol": 0.00}
{"conformer": "2", "shape": "N1-C2-C3-C4 -119°; C2-C3-C4-F5 178°; N1-C2-O6-C7 9°; C2-O6-C7-B8 -75°; O6-C7-B8-O9 -125°; hydrogen bond O10-H···N1 1.87 Å", "delta_e_kj_per_mol": 0.21}
{"conformer": "3", "shape": "N1-C2-C3-C4 114°; C2-C3-C4-F5 -64°; N1-C2-O6-C7 -2°; C2-O6-C7-B8 178°; O6-C7-B8-O9 -2°", "delta_e_kj_per_mol": 6.17}

## N=C(CCF)OCC(=O)O

{"conformer": "1", "shape": "N1-C2-C3-C4 -56°; C2-C3-C4-F5 69°; N1-C2-O6-C7 7°; C2-O6-C7-C8 72°; O6-C7-C8-O9 9°", "delta_e_kj_per_mol": 0.00}
{"conformer": "2", "shape": "N1-C2-C3-C4 -21°; C2-C3-C4-F5 66°; N1-C2-O6-C7 9°; C2-O6-C7-C8 -83°; O6-C7-C8-O9 -117°; hydrogen bond O10-H···N1 1.79 Å", "delta_e_kj_per_mol": 1.53}
{"conformer": "3", "shape": "N1-C2-C3-C4 -121°; C2-C3-C4-F5 178°; N1-C2-O6-C7 -5°; C2-O6-C7-C8 -73°; O6-C7-C8-O9 -10°", "delta_e_kj_per_mol": 1.58}
{"conformer": "4", "shape": "N1-C2-C3-C4 -126°; C2-C3-C4-F5 63°; N1-C2-O6-C7 0°; C2-O6-C7-C8 -71°; O6-C7-C8-O9 166°", "delta_e_kj_per_mol": 2.66}
{"conformer": "5", "shape": "N1-C2-C3-C4 106°; C2-C3-C4-F5 179°; N1-C2-O6-C7 -3°; C2-O6-C7-C8 -71°; O6-C7-C8-O9 167°", "delta_e_kj_per_mol": 3.23}

## N=C(CCF)OCC1CCC1

{"conformer": "1", "shape": "N1-C2-C3-C4 118°; C2-C3-C4-F5 -179°; N1-C2-O6-C7 0°; C2-O6-C7-C8 -178°; O6-C7-C8-C9 68°", "delta_e_kj_per_mol": 0.00}
{"conformer": "2", "shape": "N1-C2-C3-C4 113°; C2-C3-C4-F5 180°; N1-C2-O6-C7 1°; C2-O6-C7-C8 176°; O6-C7-C8-C9 -70°", "delta_e_kj_per_mol": 0.41}
{"conformer": "3", "shape": "N1-C2-C3-C4 -112°; C2-C3-C4-F5 -179°; N1-C2-O6-C7 0°; C2-O6-C7-C8 -179°; O6-C7-C8-C9 -71°", "delta_e_kj_per_mol": 1.70}
{"conformer": "4", "shape": "N1-C2-C3-C4 -56°; C2-C3-C4-F5 68°; N1-C2-O6-C7 -1°; C2-O6-C7-C8 180°; O6-C7-C8-C9 70°", "delta_e_kj_per_mol": 2.22}
{"conformer": "5", "shape": "N1-C2-C3-C4 -57°; C2-C3-C4-F5 68°; N1-C2-O6-C7 0°; C2-O6-C7-C8 -179°; O6-C7-C8-C9 170°", "delta_e_kj_per_mol": 3.66}

## N=C(CCF)OCC=O

{"conformer": "1", "shape": "N1-C2-C3-C4 105°; C2-C3-C4-F5 179°; N1-C2-O6-C7 -10°; C2-O6-C7-C8 -74°; O6-C7-C8-O9 -2°", "delta_e_kj_per_mol": 0.00}
{"conformer": "2", "shape": "N1-C2-C3-C4 21°; C2-C3-C4-F5 -67°; N1-C2-O6-C7 8°; C2-O6-C7-C8 74°; O6-C7-C8-O9 5°", "delta_e_kj_per_mol": 1.64}
{"conformer": "3", "shape": "N1-C2-C3-C4 -117°; C2-C3-C4-F5 179°; N1-C2-O6-C7 -3°; C2-O6-C7-C8 70°; O6-C7-C8-O9 -176°", "delta_e_kj_per_mol": 3.00}
{"conformer": "4", "shape": "N1-C2-C3-C4 -109°; C2-C3-C4-F5 -178°; N1-C2-O6-C7 2°; C2-O6-C7-C8 -69°; O6-C7-C8-O9 176°", "delta_e_kj_per_mol": 3.06}
{"conformer": "5", "shape": "N1-C2-C3-C4 -57°; C2-C3-C4-F5 68°; N1-C2-O6-C7 0°; C2-O6-C7-C8 177°; O6-C7-C8-O9 -1°", "delta_e_kj_per_mol": 9.22}